# Enthalpies of homolysis, calculated (isolated molecules, 298.15 K, ±2 kJ/mol)

## C=CC(C(=O)OC)S(C)=O

bond	radicals formed	enthalpy of homolysis (kJ/mol)
C-H	[CH]=CC(C(=O)OC)S(C)=O + hydrogen atom ([H])	467.7
C-H	C=[C]C(C(=O)OC)S(C)=O + hydrogen atom ([H])	459.3
C-O	C=CC([C]=O)S(C)=O + methoxy radical (C[O])	425.3
C-H	[CH2]S(=O)C(C=C)C(=O)OC + hydrogen atom ([H])	425.3
C-H	[CH2]OC(=O)C(C=C)S(C)=O + hydrogen atom ([H])	418.7
C-C	vinyl radical ([CH]=C) + COC(=O)[CH]S(C)=O	400.8
C-O	C=CC(C([O])=O)S(C)=O + methyl radical ([CH3])	378.5
C-H	C=C[C](C(=O)OC)S(C)=O + hydrogen atom ([H])	345.5
C-C	C=C[CH]S(C)=O + CO[C]=O	323.6
C-S	C=CC([S]=O)C(=O)OC + methyl radical ([CH3])	233.5
C-S	C=C[CH]C(=O)OC + C[S]=O	143.7

## C=CC(C1CCC1)S(C)=O

bond	radicals formed	enthalpy of homolysis (kJ/mol)
C-H	[CH]=CC(C1CCC1)S(C)=O + hydrogen atom ([H])	466.4
C-H	C=[C]C(C1CCC1)S(C)=O + hydrogen atom ([H])	451.9
C-H	[CH2]S(=O)C(C=C)C1CCC1 + hydrogen atom ([H])	424.4
C-H	C=CC(C1[CH]CC1)S(C)=O + hydrogen atom ([H])	421.1
C-H	C=CC(C1C[CH]C1)S(C)=O + hydrogen atom ([H])	419.1
C-C	vinyl radical ([CH]=C) + CS(=O)[CH]C1CCC1	414.3
C-H	C=CC([C]1CCC1)S(C)=O + hydrogen atom ([H])	408.1
C-H	C=C[C](C1CCC1)S(C)=O + hydrogen atom ([H])	358.1
C-C	C=C[CH]S(C)=O + [CH]1CCC1	323.7
C-S	C=CC([S]=O)C1CCC1 + methyl radical ([CH3])	229.9
C-S	C=C[CH]C1CCC1 + C[S]=O	170.8

## C=CC(C=C)S(C)=O

bond	radicals formed	enthalpy of homolysis (kJ/mol)
C-H	[CH]=CC(C=C)S(C)=O + hydrogen atom ([H])	466.8
C-H	C=[C]C(C=C)S(C)=O + hydrogen atom ([H])	453.5
C-H	[CH2]S(=O)C(C=C)C=C + hydrogen atom ([H])	423.8
C-C	vinyl radical ([CH]=C) + C=C[CH]S(C)=O	359.2
C-H	C=C[C](C=C)S(C)=O + hydrogen atom ([H])	327.4
C-S	C=CC(C=C)[S]=O + methyl radical ([CH3])	230.4
C-S	C=C[CH]C=C + C[S]=O	124.1